Computed reaction thermochemistry (isolated molecules, 298.15 K, from a machine-learned potential, ±0.03 eV)

reaction	type	reaction enthalpy (eV)	ΔG (eV)
FC(F)(F)CC=NCS + hydrogen ([H][H]) = FC(F)(F)CCNCS	hydrogenation of the C=N bond	-1.029	-0.621
FC(F)(F)CC=NCS + chlorine (ClCl) = FC(F)(F)C(Cl)C=NCS + hydrogen chloride (Cl)	chlorination of a saturated carbon	-1.016	-0.984
FC(F)(F)CC=NCS + methane (C) = CC(F)(F)F + CC=NCS	exchange of groups with methane	-0.038	-0.103
FC(F)(F)CC=NCS + methane (C) = C=NCS + CCC(F)(F)F	exchange of groups with methane	0.242	0.162
Oc1nc(C(F)F)no1 + chlorine (ClCl) = Oc1nc(C(F)(F)Cl)no1 + hydrogen chloride (Cl)	chlorination of a saturated carbon	-1.151	-1.109
C1=NCCO1 + chlorine (ClCl) = ClC1CN=CO1 + hydrogen chloride (Cl)	chlorination of a saturated carbon	-1.369	-1.318
C1=NCCO1 + chlorine (ClCl) = ClC1COC=N1 + hydrogen chloride (Cl)	chlorination of a saturated carbon	-1.313	-1.267
C1=NCCO1 + hydrogen ([H][H]) = C1COCN1	hydrogenation of the C=N bond	-0.494	-0.107
CSC1CC(CO)CO1 + chlorine (ClCl) = CSC1CC(Cl)(CO)CO1 + hydrogen chloride (Cl)	chlorination of a saturated carbon	-1.346	-1.327
CSC1CC(CO)CO1 + chlorine (ClCl) = CSC1CC(CO)C(Cl)O1 + hydrogen chloride (Cl)	chlorination of a saturated carbon	-1.401	-1.405
CSC1CC(CO)CO1 = CSC1CC(C=O)CO1 + hydrogen ([H][H])	loss of hydrogen from the alcohol	0.788	0.382
CSC1CC(CO)CO1 + methane (C) = methanol (CO) + CSC1CC(C)CO1	exchange of groups with methane	0.288	0.174
CC(=O)n1cncn1 + methylamine (CN) = CN=C(C)n1cncn1 + water (O)	imine formation with methylamine	0.293	0.367
CC(=O)n1cncn1 + methane (C) = ethane (CC) + O=Cn1cncn1	exchange of groups with methane	0.475	0.450
CC(=O)n1cncn1 + nitric acid (O[N+](=O)[O-]) = CC(=O)n1ncnc1[N+](=O)[O-] + water (O)	nitration of the aromatic ring with nitric acid	-0.636	-0.585
CC(=O)n1cncn1 + chlorine (ClCl) = O=C(CCl)n1cncn1 + hydrogen chloride (Cl)	chlorination of a saturated carbon	-0.961	-0.938
CC#CCCBr = C=CC#CC + hydrogen bromide (Br)	loss of hydrogen bromide	0.647	0.201
CC#CCCBr + methane (C) = bromomethane (CBr) + CC#CCC	exchange of groups with methane	0.176	0.127
CC#CCCBr + hydrogen ([H][H]) = CC=CCCBr	hydrogenation of the C#C bond to C=C	-1.679	-1.263
CC#CCCBr + chlorine (ClCl) = CC#CCC(Cl)Br + hydrogen chloride (Cl)	chlorination of a saturated carbon	-1.118	-1.087